Computed torsional profiles (isolated molecules, the rest relaxed at each angle, atoms numbered as in the SMILES, hydrogens last, from a machine-learned potential, ±0.4 kJ/mol)

C[C@@](O)(C#N)[N+](=O)[O-]

C1-C2-N6-O7 angle (degrees): relative energy (kJ/mol)
- -120: 12
- -60: 2
- 0: 4
- 60: 12
- 120: 2
- 180: 5

CC(=O)O/N=C/F

C1-C2-O4-N5 angle (degrees): relative energy (kJ/mol)
- -120: 27
- -60: 23
- 0: 0
- 60: 23
- 120: 27
- 180: 1

BrC/C=C/c1cccs1

Br1-C2-C3-C4 angle (degrees): relative energy (kJ/mol)
- -120: 0
- -60: 11
- 0: 6
- 60: 11
- 120: 0
- 180: 15

CC(=O)/C=C/[C@@H]1CO1

C4-C5-C6-C7 angle (degrees): relative energy (kJ/mol)
- -120: 5
- -60: 13
- 0: 14
- 60: 0
- 120: 13
- 180: 5

O=C/C=C/C1CC1

O1-C2-C3-C4 angle (degrees): relative energy (kJ/mol)
- -120: 25
- -60: 25
- 0: 9
- 60: 25
- 120: 25
- 180: 0

COC(=O)c1ccncn1

C1-O2-C3-O4 angle (degrees): relative energy (kJ/mol)
- -120: 44
- -60: 37
- 0: 0
- 60: 37
- 120: 44
- 180: 37